# Calculated enthalpies of homolysis (isolated molecules, 298.15 K, ±2 kJ/mol)

## NCCC(=O)OCF

bond: radicals formed | enthalpy of homolysis (kJ/mol)
C-F: [CH2]OC(=O)CCN + [F] | 481
C-H: NCCC(=O)O[CH]F + [H] | 426
N-H: [NH]CCC(=O)OCF + [H] | 423
C-C: [CH2]CN + O=[C]OCF | 400
C-O: NCC[C]=O + [O]CF | 399
C-H: NC[CH]C(=O)OCF + [H] | 399
C-O: NCCC([O])=O + [CH2]F | 396
C-H: N[CH]CC(=O)OCF + [H] | 386
C-N: [NH2] + [CH2]CC(=O)OCF | 364
C-C: [CH2]N + [CH2]C(=O)OCF | 336

## CC(=O)Nc1cc(Cl)cc(C(C)=O)c1

C-H: CC(=O)Nc1[c]c(Cl)cc(C(C)=O)c1 + [H] | 480
C-H: CC(=O)Nc1cc(Cl)[c]c(C(C)=O)c1 + [H] | 479
C-H: CC(=O)Nc1[c]c(C(C)=O)cc(Cl)c1 + [H] | 472
C-N: CC([NH])=O + CC(=O)c1c[c]cc(Cl)c1 | 462
C-H: [CH2]C(=O)Nc1cc(Cl)cc(C(C)=O)c1 + [H] | 411
C-C: CC(=O)Nc1c[c]cc(Cl)c1 + C[C]=O | 411
N-H: CC(=O)[N]c1cc(Cl)cc(C(C)=O)c1 + [H] | 410
C-H: [CH2]C(=O)c1cc(Cl)cc(NC(C)=O)c1 + [H] | 404
C-Cl: CC(=O)Nc1c[c]cc(C(C)=O)c1 + [Cl] | 404
C-C: [CH3] + CC(=O)c1cc(Cl)cc(N[C]=O)c1 | 371
C-C: CC(=O)Nc1cc(Cl)cc([C]=O)c1 + [CH3] | 360
C-N: C[C]=O + CC(=O)c1cc([NH])cc(Cl)c1 | 353